A relaxed molecule, calculated positions (Å). Atoms in no particular order

atom	x (Å)	y (Å)	z (Å)
Si1	0.979	-0.516	-2.048
C2	-1.412	-0.243	1.352
C3	-0.919	-0.636	0.111
H4	-2.313	-0.676	1.762
H5	-1.063	1.062	3.026
C6	0.826	0.897	0.438
H7	2.345	-1.043	-1.883
C8	-0.718	0.724	2.058
H9	0.107	-1.557	-2.624
N10	0.406	1.299	1.606
F11	1.950	1.481	-0.001
H12	-1.440	-1.390	-0.465
C13	0.244	-0.061	-0.394
H14	1.011	0.657	-2.939

Bonds of each atom but hydrogen, with their lengths:
Si1: H7 1.473, H9 1.475, C13 1.866, H14 1.473
C2: C3 1.392, H4 1.080, C8 1.384
C3: C2 1.392, H12 1.082, C13 1.392
C6: N10 1.305, F11 1.341, C13 1.396
C8: C2 1.384, H5 1.082, N10 1.341
N10: C6 1.305, C8 1.341
F11: C6 1.341
C13: Si1 1.866, C3 1.392, C6 1.396

Aromatic bonds: C2:C3, C2:C8, C3:C13, C6:N10, C6:C13, C8:N10

SMILES: Fc1ncccc1[SiH3]

Atoms in the order of the SMILES: F11, C6, N10, C8, C2, C3, C13, Si1